**Conformers, calculated (gas phase, atoms numbered as in the SMILES, hydrogens last, ±0.4 kJ/mol)**

CS[C@@H]1CCC[C@@H]2C[C@@H](Nc3ccccc3)C[C@@H](C=O)[C@H]2C1

| conformer | shape | relative energy (kJ/mol) |
| --- | --- | --- |
| 1 | C1-S2-C3-C4 -74°; C8-C9-N10-C11 -153°; C9-N10-C11-C12 -14°; C17-C18-C19-O20 140°; C6 on C7 equatorial; N10 on C9 axial; C19 on C18 axial; C22 on C21 equatorial | 0.0 |
| 2 | C1-S2-C3-C4 -173°; C8-C9-N10-C11 -85°; C9-N10-C11-C12 12°; C17-C18-C19-O20 -10°; C6 on C7 equatorial; N10 on C9 axial; C19 on C18 axial; C22 on C21 equatorial; hydrogen bond N10-H···O20 2.06 Å | 3.5 |
| 3 | C1-S2-C3-C4 -172°; C8-C9-N10-C11 -153°; C9-N10-C11-C12 -15°; C17-C18-C19-O20 -137°; C6 on C7 equatorial; N10 on C9 axial; C19 on C18 axial; C22 on C21 equatorial | 14.0 |
| 4 | C1-S2-C3-C4 -76°; C8-C9-N10-C11 -155°; C9-N10-C11-C12 -12°; C17-C18-C19-O20 -132°; C6 on C7 equatorial; N10 on C9 axial; C19 on C18 axial; C22 on C21 equatorial | 15.9 |
| 5 | C1-S2-C3-C4 57°; C8-C9-N10-C11 -154°; C9-N10-C11-C12 -13°; C17-C18-C19-O20 137°; C6 on C7 equatorial; N10 on C9 axial; C19 on C18 axial; C22 on C21 equatorial | 21.8 |

CS[C@@H]1CCC[C@@H]2C[C@H](Nc3ccccc3)C[C@@H](C=O)[C@@H]2C1

| conformer | shape | relative energy (kJ/mol) |
| --- | --- | --- |
| 1 | C1-S2-C3-C4 -164°; C8-C9-N10-C11 151°; C9-N10-C11-C12 15°; C17-C18-C19-O20 -9°; C6 on C7 equatorial; N10 on C9 equatorial; C19 on C18 axial; C22 on C21 axial | 0.0 |
| 2 | C1-S2-C3-C4 74°; C8-C9-N10-C11 152°; C9-N10-C11-C12 -167°; C17-C18-C19-O20 -10°; C6 on C7 equatorial; N10 on C9 equatorial; C19 on C18 axial; C22 on C21 axial | 2.8 |
| 3 | C1-S2-C3-C4 -163°; C8-C9-N10-C11 86°; C9-N10-C11-C12 -14°; C17-C18-C19-O20 -9°; C6 on C7 equatorial; N10 on C9 equatorial; C19 on C18 axial; C22 on C21 axial | 4.3 |
| 4 | C1-S2-C3-C4 -63°; C8-C9-N10-C11 89°; C9-N10-C11-C12 166°; C17-C18-C19-O20 -11°; C6 on C7 equatorial; N10 on C9 equatorial; C19 on C18 axial; C22 on C21 axial | 5.5 |
| 5 | C1-S2-C3-C4 -62°; C8-C9-N10-C11 165°; C9-N10-C11-C12 87°; C17-C18-C19-O20 135°; C6 on C7 equatorial; N10 on C9 equatorial; C19 on C18 axial; C22 on C21 axial | 13.8 |

CS[C@@H]1CCC[C@@H]2CC[C@@]2([C@H](C(N)=O)N(CN)c2cc[nH]c2)S1

| conformer | shape | relative energy (kJ/mol) |
| --- | --- | --- |
| 1 | C1-S2-C3-C4 -80°; C9-C10-C11-C12 -175°; C10-C11-C12-N13 -88°; C11-C12-N13-H40 -4°; C10-C11-N15-C16 41°; hydrogen bond N13-H···N17 1.94 Å | 0.0 |
| 2 | C1-S2-C3-C4 -170°; C9-C10-C11-C12 -172°; C10-C11-C12-N13 -70°; C11-C12-N13-H40 20°; C10-C11-N15-C16 -174° | 6.2 |
| 3 | C1-S2-C3-C4 -170°; C9-C10-C11-C12 72°; C10-C11-C12-N13 155°; C11-C12-N13-H40 167°; C10-C11-N15-C16 89° | 8.7 |
| 4 | C1-S2-C3-C4 -80°; C9-C10-C11-C12 74°; C10-C11-C12-N13 146°; C11-C12-N13-H40 12°; C10-C11-N15-C16 80° | 12.8 |
| 5 | C1-S2-C3-C4 53°; C9-C10-C11-C12 165°; C10-C11-C12-N13 -103°; C11-C12-N13-H40 172°; C10-C11-N15-C16 -141° | 23.7 |

CS[C@@H]1CCC[C@@H]2CCC[C@@H](S(=O)(=O)c3cccnn3)[C@@H]21

| conformer | shape | relative energy (kJ/mol) |
| --- | --- | --- |
| 1 | C1-S2-C3-C4 -72°; C10-C11-S12-O13 -174°; C11-S12-C15-C16 136° | 0.0 |
| 2 | C1-S2-C3-C4 -170°; C10-C11-S12-O13 64°; C11-S12-C15-C16 131°; S2 on C3 equatorial; C8 on C7 equatorial; C11 on C21 axial; C6 on C7 axial; S12 on C11 equatorial; C3 on C21 equatorial | 0.4 |
| 3 | C1-S2-C3-C4 35°; C10-C11-S12-O13 92°; C11-S12-C15-C16 -119° | 1.3 |
| 4 | C1-S2-C3-C4 -77°; C10-C11-S12-O13 -62°; C11-S12-C15-C16 99° | 2.2 |
| 5 | C1-S2-C3-C4 -87°; C10-C11-S12-O13 52°; C11-S12-C15-C16 138° | 3.0 |

CS[C@@H]1CCC[C@@H]2CCC[C@H](S(=O)(=O)c3cccnn3)[C@@H]21

| conformer | shape | relative energy (kJ/mol) |
| --- | --- | --- |
| 1 | C1-S2-C3-C4 -82°; C10-C11-S12-O13 -179°; C11-S12-C15-C16 -139° | 0.0 |
| 2 | C1-S2-C3-C4 -82°; C10-C11-S12-O13 -66°; C11-S12-C15-C16 138° | 4.8 |
| 3 | C1-S2-C3-C4 -84°; C10-C11-S12-O13 -171°; C11-S12-C15-C16 133° | 9.7 |
| 4 | C1-S2-C3-C4 -76°; C10-C11-S12-O13 174°; C11-S12-C15-C16 -143° | 16.4 |
| 5 | C1-S2-C3-C4 -164°; C10-C11-S12-O13 -41°; C11-S12-C15-C16 100° | 17.2 |

CS[C@@H]1CCC[C@H]2CCC[C@@H](S(=O)(=O)c3cccnn3)[C@H]21

| conformer | shape | relative energy (kJ/mol) |
| --- | --- | --- |
| 1 | C1-S2-C3-C4 -93°; C10-C11-S12-O13 171°; C11-S12-C15-C16 147°; S2 on C3 equatorial; C8 on C7 axial; C11 on C21 equatorial; C6 on C7 equatorial; S12 on C11 equatorial; C3 on C21 axial | 0.0 |
| 2 | C1-S2-C3-C4 -115°; C10-C11-S12-O13 51°; C11-S12-C15-C16 -146°; S2 on C3 equatorial; C8 on C7 axial; C11 on C21 equatorial; C6 on C7 equatorial; S12 on C11 equatorial; C3 on C21 axial | 0.0 |
| 3 | C1-S2-C3-C4 -119°; C10-C11-S12-O13 175°; C11-S12-C15-C16 145°; S2 on C3 equatorial; C8 on C7 axial; C11 on C21 equatorial; C6 on C7 equatorial; S12 on C11 equatorial; C3 on C21 axial | 0.9 |
| 4 | C1-S2-C3-C4 -85°; C10-C11-S12-O13 -66°; C11-S12-C15-C16 -151° | 1.3 |
| 5 | C1-S2-C3-C4 60°; C10-C11-S12-O13 -58°; C11-S12-C15-C16 -66°; S2 on C3 equatorial; C8 on C7 axial; C11 on C21 equatorial; C6 on C7 equatorial; S12 on C11 equatorial; C3 on C21 axial | 10.8 |